Calculated forces (±0.009 eV/Å), one bond to hydrogen stretched or pressed. Atoms in the order of the SMILES, hydrogens last

| molecule | bond | relaxed length (Å) | length (Å) | force on H, away from its neighbour (eV/Å) | energy above the relaxed shape (eV) |
| --- | --- | --- | --- | --- | --- |
| C=C/C=C\P | P5–H12 | 1.41 | 1.68 | -2.99 | 0.53 |
| CC(C)[C@@H]1N[C@H]1[S@@](C)=O | C2–H13 | 1.10 | 1.43 | -4.26 | 0.96 |
| CC#CC/C(=N\C)C(C)=O | C4–H15 | 1.10 | 1.42 | -4.35 | 0.97 |
| CC#CNC(=S)NS(C)(=O)=O | C1–H12 | 1.08 | 1.00 | 3.77 | 0.15 |
| C=C[C@@H](C#N)N/C=C/c1ccccc1 | C1–H15 | 1.08 | 1.41 | -4.81 | 1.05 |
| COC(=O)C[C@@](O)(OC)C(=O)OC | C13–H23 | 1.09 | 0.95 | 6.52 | 0.38 |